# Geometry of NC(=O)Cc1cccc(F)c1, C8H8FNO (calculated, isolated molecules, Å, at the energy minimum)

Rotational constants (GHz): 2.333, 0.626, 0.558

19
NC(=O)Cc1cccc(F)c1 C8H8FNO
H -1.072 -2.225 0.451
C 0.236 -0.640 -1.266
C 0.201 -0.530 0.125
C 1.166 0.075 -2.010
N -2.212 0.751 0.814
H 1.124 0.422 1.836
C 2.031 1.011 -0.004
C -2.169 -0.567 1.128
C -0.832 -1.274 0.922
O -3.123 -1.168 1.581
H -1.439 1.212 0.372
H -0.458 -1.502 1.920
H -3.086 1.231 0.920
H 2.815 1.479 -1.936
F 2.909 1.812 0.620
H -0.469 -1.291 -1.764
C 1.115 0.311 0.760
H 1.184 -0.022 -3.086
C 2.080 0.914 -1.383